## Calculated conformers of O[C@@H](c1cccnn1)[C@@H]1CCCCN1 (gas phase, atoms numbered as in the SMILES, hydrogens last, machine-learned potential, ±0.004 eV)

| conformer | shape | energy above the lowest (eV) |
| --- | --- | --- |
| 1 | H15-O1-C2-C3 -154°; O1-C2-C3-C4 27°; O1-C2-C9-C10 176°; C2 on C9 equatorial; hydrogen bond O1-H···N14 2.05 Å | 0.000 |
| 2 | H15-O1-C2-C3 -24°; O1-C2-C3-C4 -154°; O1-C2-C9-C10 -58°; C2 on C9 equatorial; hydrogen bond O1-H···N8 2.04 Å | 0.080 |
| 3 | H15-O1-C2-C3 -148°; O1-C2-C3-C4 -46°; O1-C2-C9-C10 165°; C2 on C9 equatorial; hydrogen bond O1-H···N14 1.98 Å | 0.097 |
| 4 | H15-O1-C2-C3 68°; O1-C2-C3-C4 35°; O1-C2-C9-C10 71°; C2 on C9 equatorial | 0.107 |
| 5 | H15-O1-C2-C3 175°; O1-C2-C3-C4 6°; O1-C2-C9-C10 -71°; C2 on C9 equatorial; hydrogen bond N14-H···N8 2.25 Å | 0.133 |